Distorted molecules, computed positions (Å) and forces (eV/Å, ±0.009). Atoms in the order of the SMILES, hydrogens last

N=C(CF)OCc1ccncc1

Energy above the relaxed shape: 8.174 eV

atom	x (Å)	y (Å)	z (Å)	Fx (eV/Å)	Fy (eV/Å)	Fz (eV/Å)
N1	1.283	-1.369	1.153	5.007	0.912	-0.747
C2	1.910	-0.154	0.936	-4.565	-10.994	1.439
C3	3.264	0.116	0.585	1.223	-4.415	-0.997
F4	4.187	-1.034	0.546	-2.190	1.939	0.311
O5	1.118	0.783	1.082	-1.860	6.435	-0.248
C6	-0.319	0.671	1.306	0.920	5.053	-6.004
C7	-1.124	0.427	-0.049	2.665	-5.085	5.535
C8	-1.668	1.350	-0.768	-0.188	6.552	-7.120
C9	-2.304	1.050	-2.268	7.433	-13.305	17.297
N10	-2.482	-0.175	-2.274	-1.958	-5.479	-4.459
C11	-2.101	-1.246	-1.551	1.654	-0.276	4.843
C12	-1.314	-1.007	-0.206	-4.253	2.870	-7.326
H13	2.074	-2.123	1.111	-1.784	1.536	-0.106
H14	3.479	0.679	1.369	2.579	3.296	2.633
H15	3.178	0.452	-0.375	0.857	1.693	-2.352
H16	-0.481	0.011	1.971	-1.195	-5.038	4.419
H17	-0.582	1.640	1.686	0.062	0.486	0.112
H18	-1.292	2.474	-0.817	-0.872	-2.166	1.265
H19	-2.500	1.768	-2.653	-5.021	14.640	-9.707
H20	-2.445	-2.365	-1.744	0.620	2.770	-0.227
H21	-1.222	-1.750	0.493	0.868	-1.423	1.438

C=C(C)[C@H]1N[C@H]1C(=O)O

Energy above the relaxed shape: 3.636 eV

atom	x (Å)	y (Å)	z (Å)	Fx (eV/Å)	Fy (eV/Å)	Fz (eV/Å)
C1	-0.049	1.732	-1.109	-0.204	-3.808	3.873
C2	0.115	0.962	0.019	-3.868	1.255	-1.098
C3	0.980	1.405	1.063	6.511	-0.754	3.492
C4	-1.021	-0.102	0.432	8.563	11.363	6.932
N5	-1.578	-0.773	-0.439	-7.445	-4.835	-8.476
C6	-0.703	-1.422	0.386	6.622	-6.585	-1.709
C7	0.661	-1.969	-0.427	-3.166	2.426	-0.028
O8	1.579	-2.529	0.036	1.164	-1.111	1.247
O9	0.628	-1.622	-1.720	1.558	-1.022	0.092
H10	0.700	2.353	-1.341	2.158	2.593	-1.072
H11	-0.819	1.447	-1.710	-1.788	-0.361	-2.129
H12	1.784	2.260	0.833	-2.103	-1.700	0.005
H13	1.743	0.501	1.386	-1.384	1.591	-1.146
H14	0.737	1.576	2.152	-1.179	0.204	-1.399
H15	-1.355	0.165	1.388	-1.479	0.787	1.068
H16	-2.505	-1.005	-0.191	-1.375	-0.296	-0.575
H17	-0.923	-2.152	1.097	-0.947	-0.635	1.152
H18	-0.165	-1.162	-1.900	-1.637	0.888	-0.226

CC(C)COC(=O)OCCC#N

Energy above the relaxed shape: 1.532 eV

atom	x (Å)	y (Å)	z (Å)	Fx (eV/Å)	Fy (eV/Å)	Fz (eV/Å)
C1	2.028	0.861	-2.886	-3.293	-1.256	-1.070
C2	1.047	1.023	-1.716	2.515	3.167	1.363
C3	0.509	2.476	-1.763	0.063	0.973	0.871
C4	-0.033	0.054	-1.708	0.376	-3.663	-0.315
O5	-0.893	0.105	-0.581	-0.568	0.893	-0.228
C6	-0.463	-0.391	0.572	-0.817	0.335	-1.583
O7	0.516	-1.048	0.703	1.129	-0.669	0.697
O8	-1.376	-0.072	1.482	0.091	-0.834	0.767
C9	-1.111	-0.691	2.750	2.065	1.733	0.863
C10	-1.502	-2.127	2.858	1.310	0.974	-5.245
C11	-1.316	-2.638	4.090	1.578	-4.775	11.263
N12	-1.140	-3.102	5.236	-1.085	2.955	-7.135
H13	1.454	0.975	-3.866	0.698	-0.140	1.102
H14	2.770	1.581	-2.878	1.511	1.293	0.195
H15	2.410	-0.134	-2.858	0.656	-0.633	-0.164
H16	1.686	0.971	-0.758	-1.063	-0.317	-1.212
H17	-0.221	2.693	-0.952	0.673	-0.270	-0.136
H18	1.343	3.280	-1.684	-1.398	-1.467	-0.376
H19	-0.118	2.611	-2.649	0.482	0.162	-0.324
H20	-0.650	0.112	-2.587	-0.567	0.518	-0.209
H21	0.396	-1.002	-1.797	-0.379	1.189	0.411
H22	0.026	-0.577	2.987	-2.146	-0.116	-0.260
H23	-1.721	-0.124	3.429	0.085	0.404	0.395
H24	-2.445	-2.273	2.445	-2.159	-0.151	-0.156
H25	-0.889	-2.633	2.095	0.242	-0.303	0.486

C[S@](=O)[C@@H]1C(=O)OC[C@H]1C(N)=O

Energy above the relaxed shape: 0.328 eV

atom	x (Å)	y (Å)	z (Å)	Fx (eV/Å)	Fy (eV/Å)	Fz (eV/Å)
C1	1.187	-0.560	2.615	0.193	-2.327	0.536
S2	1.540	-0.528	0.885	0.317	-0.526	-0.073
O3	2.163	0.789	0.619	0.319	0.469	-0.119
C4	-0.136	-0.377	0.311	-1.339	-1.275	-1.845
C5	-0.861	-1.769	0.301	1.611	1.103	-0.730
O6	-0.827	-2.553	1.182	-0.328	-0.975	1.439
O7	-1.331	-2.057	-0.907	-0.415	0.422	-0.506
C8	-1.296	-0.898	-1.765	0.647	-0.317	-1.110
C9	-0.230	0.036	-1.193	1.280	-0.605	0.572
C10	-0.542	1.502	-1.404	0.005	0.662	-1.312
N11	0.366	2.360	-0.872	-0.890	-0.423	-0.259
O12	-1.482	1.848	-2.129	0.666	-0.264	0.994
H13	0.726	0.335	2.896	-0.794	1.410	0.318
H14	0.535	-1.453	2.854	0.777	0.968	-0.341
H15	2.152	-0.636	3.129	-0.221	-0.105	-0.144
H16	-0.687	0.284	0.925	-0.484	0.866	0.814
H17	-2.249	-0.404	-1.766	-0.452	0.074	0.009
H18	-1.061	-1.245	-2.813	-0.255	0.332	1.269
H19	0.772	-0.190	-1.657	-0.896	0.320	0.282
H20	1.150	1.991	-0.340	-0.026	0.305	0.064
H21	0.182	3.337	-1.031	0.289	-0.116	0.144

C=C(C)[C@H]1N[C@@H]1Cc1ccccc1

Energy above the relaxed shape: 0.577 eV

atom	x (Å)	y (Å)	z (Å)	Fx (eV/Å)	Fy (eV/Å)	Fz (eV/Å)
C1	-2.186	-2.217	-2.220	-1.382	-1.978	0.158
C2	-1.093	-2.524	-1.541	-0.091	0.206	-0.391
C3	-0.868	-3.850	-0.951	1.222	-1.529	0.507
C4	0.000	-1.568	-1.369	0.789	1.469	0.941
N5	-0.173	-0.106	-1.640	4.046	-1.738	1.432
C6	-0.090	-0.569	-0.221	-0.186	-0.133	-1.345
C7	1.127	-0.116	0.546	-0.120	0.152	-0.640
C8	0.987	1.315	1.005	-0.144	-0.724	0.411
C9	0.667	1.579	2.344	0.157	0.391	-0.283
C10	0.531	2.884	2.763	-0.504	0.569	1.290
C11	0.686	3.926	1.839	-0.715	2.508	2.956
C12	1.000	3.714	0.558	0.037	-2.159	-2.171
C13	1.105	2.359	0.128	0.700	1.047	-1.596
H14	-2.349	-1.271	-2.638	-0.195	1.103	-0.644
H15	-2.986	-2.990	-2.346	0.762	0.939	0.136
H16	-0.695	-3.787	0.142	0.032	0.081	-0.508
H17	-1.688	-4.561	-1.088	0.080	0.296	-0.194
H18	0.068	-4.312	-1.395	-0.968	0.413	0.529
H19	1.016	-1.958	-1.591	-0.739	0.402	0.091
H20	-1.071	0.085	-1.863	-3.581	0.658	-0.855
H21	-1.054	-0.540	0.289	0.303	-0.148	0.093
H22	1.240	-0.765	1.405	0.233	-0.161	0.205
H23	1.997	-0.232	-0.127	-0.303	0.053	0.397
H24	0.529	0.764	3.018	-0.013	-0.394	0.421
H25	0.265	3.146	3.832	0.374	-0.481	-1.464
H26	0.519	4.984	2.218	0.327	-1.428	-0.542
H27	1.079	4.488	-0.181	0.099	0.333	-0.013
H28	1.325	2.133	-0.945	-0.218	0.253	1.080

CP(C)CF

Energy above the relaxed shape: 0.902 eV

atom	x (Å)	y (Å)	z (Å)	Fx (eV/Å)	Fy (eV/Å)	Fz (eV/Å)
C1	-1.129	-0.840	0.936	5.766	0.817	-0.054
P2	-0.672	0.317	-0.498	-1.310	-1.714	-0.149
C3	0.625	-0.666	-1.422	-1.880	0.516	3.476
C4	0.349	1.484	0.332	0.466	1.220	2.342
F5	1.375	0.884	1.118	-0.266	0.435	-0.516
H6	-1.694	-0.351	1.641	-1.483	1.068	1.477
H7	-0.113	-1.225	1.491	-2.384	0.937	-1.343
H8	-1.579	-1.653	0.526	-1.533	-2.312	-0.981
H9	0.152	-1.454	-1.867	-1.282	-2.178	-1.110
H10	0.899	-0.029	-2.147	1.763	2.110	-2.453
H11	1.337	-1.014	-0.726	1.226	-0.150	0.398
H12	0.787	2.165	-0.379	0.488	0.117	-0.275
H13	-0.235	2.137	1.052	0.430	-0.866	-0.813